Calculated bond lengths and angles of C[C@@H]1C[C@H](C(N)=O)[C@@H](C(F)F)[C@@H]2N[C@@H](O[C@H]3CCCNC3)CC[C@@H]21 (gas phase, atoms numbered as in the SMILES, hydrogens last)

bond	length (Å)
C1-C2	1.524
C2-C3	1.524
C3-C4	1.542
C4-C5	1.526
C5-N6	1.359
C5=O7	1.218
C4-C8	1.538
C8-C9	1.511
C9-F10	1.364
C9-F11	1.360
C8-C12	1.528
C12-N13	1.463
N13-C14	1.437
C14-O15	1.429
O15-C16	1.419
C16-C17	1.516
C17-C18	1.526
C18-C19	1.526
C19-N20	1.460
N20-C21	1.458
C14-C22	1.527
C22-C23	1.522
C23-C24	1.538
C24-C2	1.541
C24-C12	1.553
C21-C16	1.527
C1-H25	1.090
C1-H26	1.090
C1-H27	1.090
C2-H28	1.091
C3-H29	1.093
C3-H30	1.092
C4-H31	1.095
N6-H32	1.002
N6-H33	1.004
C8-H34	1.093
C9-H35	1.091
C12-H36	1.095
N13-H37	1.011
C14-H38	1.094
C16-H39	1.100
C17-H40	1.094
C17-H41	1.091
C18-H42	1.092
C18-H43	1.094
C19-H44	1.094
C19-H45	1.090
N20-H46	1.013
C21-H47	1.093
C21-H48	1.090
C22-H49	1.089
C22-H50	1.092
C23-H51	1.090
C23-H52	1.092
C24-H53	1.093

angle	value (degrees)
C1-C2-C3	111.5
C1-C2-C24	113.4
C3-C2-C24	110.0
C2-C3-C4	110.5
C3-C4-C5	109.6
C3-C4-C8	113.0
C5-C4-C8	110.4
C4-C5-N6	114.6
C4-C5-O7	123.7
N6-C5-O7	121.7
C4-C8-C9	112.4
C4-C8-C12	113.5
C9-C8-C12	113.6
C8-C9-F10	113.3